Reaction enthalpies from bond strengths, calculated (gas phase, 298.15 K, bond dissociation enthalpies in kcal/mol, from a machine-learned potential, ±0.5 kcal/mol):

CCC(=O)CC1CC1 + F → FC1CC1 + CCC(C)=O: ΔH 12.6 kcal/mol
  broken: C-C in CCC(=O)CC1CC1 92.5, F-H in F 136.3
  formed: C-F in FC1CC1 119.8, C-H in CCC(C)=O 96.4